## Conformers of CS(=O)(=O)[C@@H]1SC[C@@H](O)[C@@H](F)[C@@H]1NO (computed, gas phase, atoms numbered as in the SMILES, hydrogens last, machine-learned potential, ±0.4 kJ/mol)

{"conformer": "1", "shape": "C1-S2-C5-S6 -53°; C7-C8-O9-H22 -77°; C10-C12-N13-O14 -42°; C12-N13-O14-H26 -102°; S2 on C5 axial; O9 on C8 axial; F11 on C10 equatorial; N13 on C12 equatorial; hydrogen bond O14-H···O4 1.96 Å", "energy_above_the_lowest_kj_per_mol": 0.0}
{"conformer": "2", "shape": "C1-S2-C5-S6 -63°; C7-C8-O9-H22 40°; C10-C12-N13-O14 175°; C12-N13-O14-H26 -124°; S2 on C5 axial; O9 on C8 axial; F11 on C10 equatorial; N13 on C12 equatorial; hydrogen bond N13-H···O4 2.11 Å", "energy_above_the_lowest_kj_per_mol": 0.6}
{"conformer": "3", "shape": "C1-S2-C5-S6 -63°; C7-C8-O9-H22 74°; C10-C12-N13-O14 81°; C12-N13-O14-H26 -134°; S2 on C5 equatorial; O9 on C8 equatorial; F11 on C10 axial; N13 on C12 axial; hydrogen bond N13-H···O4 2.22 Å", "energy_above_the_lowest_kj_per_mol": 1.2}
{"conformer": "4", "shape": "C1-S2-C5-S6 49°; C7-C8-O9-H22 75°; C10-C12-N13-O14 54°; C12-N13-O14-H26 118°; S2 on C5 equatorial; O9 on C8 equatorial; F11 on C10 axial; N13 on C12 axial", "energy_above_the_lowest_kj_per_mol": 2.1}
{"conformer": "5", "shape": "C1-S2-C5-S6 -64°; C7-C8-O9-H22 71°; C10-C12-N13-O14 152°; C12-N13-O14-H26 100°; S2 on C5 equatorial; O9 on C8 equatorial; F11 on C10 axial; N13 on C12 axial; hydrogen bond O14-H···O4 2.06 Å", "energy_above_the_lowest_kj_per_mol": 7.6}